**Conformers, computed (gas phase, atoms numbered as in the SMILES, hydrogens last, ±0.4 kJ/mol)**

C#CCC/N=C\C(F)(F)F

conformer	shape	relative energy (kJ/mol)
1	C2-C3-C4-N5 174°; C3-C4-N5-C6 111°; N5-C6-C7-F8 65°	0.00
2	C2-C3-C4-N5 67°; C3-C4-N5-C6 -128°; N5-C6-C7-F8 -177°	0.10
3	C2-C3-C4-N5 -177°; C3-C4-N5-C6 -151°; N5-C6-C7-F8 69°	0.19

O=C(OCCl)[C@H]1CC[C@@H](CN[C@@H]2OC[C@@H]3CCCC[C@@H]32)CC1

conformer	shape	relative energy (kJ/mol)
1	O1-C2-O3-C4 3°; C2-O3-C4-Cl5 85°; O1-C2-C6-C7 10°; C8-C9-C10-N11 -64°; C9-C10-N11-C12 -83°; C2 on C6 axial; C10 on C9 equatorial; C14 on C15 axial; C12 on C20 equatorial	0.00
2	O1-C2-O3-C4 -1°; C2-O3-C4-Cl5 -86°; O1-C2-C6-C7 -108°; C8-C9-C10-N11 178°; C9-C10-N11-C12 67°	18.30
3	O1-C2-O3-C4 5°; C2-O3-C4-Cl5 85°; O1-C2-C6-C7 117°; C8-C9-C10-N11 55°; C9-C10-N11-C12 -177°	24.93
4	O1-C2-O3-C4 5°; C2-O3-C4-Cl5 85°; O1-C2-C6-C7 124°; C8-C9-C10-N11 45°; C9-C10-N11-C12 71°	27.85
5	O1-C2-O3-C4 0°; C2-O3-C4-Cl5 -176°; O1-C2-C6-C7 10°; C8-C9-C10-N11 -172°; C9-C10-N11-C12 -149°; C2 on C6 axial; C10 on C9 equatorial; C14 on C15 axial; C12 on C20 equatorial	30.82

C=C[C@@H](CC(=O)O)S/C=C/C1CCC1

conformer	shape	relative energy (kJ/mol)
1	C1-C2-C3-C4 124°; C2-C3-C4-C5 -60°; C3-C4-C5-O6 125°; C4-C5-O7-H21 180°; C2-C3-S8-C9 64°	0.00
2	C1-C2-C3-C4 129°; C2-C3-C4-C5 -164°; C3-C4-C5-O6 32°; C4-C5-O7-H21 -178°; C2-C3-S8-C9 75°	0.52
3	C1-C2-C3-C4 -7°; C2-C3-C4-C5 -170°; C3-C4-C5-O6 37°; C4-C5-O7-H21 -178°; C2-C3-S8-C9 -56°	0.68
4	C1-C2-C3-C4 -3°; C2-C3-C4-C5 -66°; C3-C4-C5-O6 133°; C4-C5-O7-H21 -179°; C2-C3-S8-C9 67°	4.87
5	C1-C2-C3-C4 115°; C2-C3-C4-C5 -59°; C3-C4-C5-O6 126°; C4-C5-O7-H21 180°; C2-C3-S8-C9 -60°	4.91

C=C[C@@H](CC(=O)O)S/C=C\C1CCC1

conformer	shape	relative energy (kJ/mol)
1	C1-C2-C3-C4 -9°; C2-C3-C4-C5 -169°; C3-C4-C5-O6 32°; C4-C5-O7-H21 -178°; C2-C3-S8-C9 -62°	0.00
2	C1-C2-C3-C4 -8°; C2-C3-C4-C5 -65°; C3-C4-C5-O6 130°; C4-C5-O7-H21 -180°; C2-C3-S8-C9 162°	0.75
3	C1-C2-C3-C4 108°; C2-C3-C4-C5 -72°; C3-C4-C5-O6 -28°; C4-C5-O7-H21 177°; C2-C3-S8-C9 -62°	4.21

C[C@@H](C(F)(F)F)[C@@](C)(S)n1nnc(/C=N/O)n1

conformer	shape	relative energy (kJ/mol)
1	C1-C2-C3-F4 173°; C1-C2-C7-C8 -68°; C2-C7-S9-H25 59°; C2-C7-N10-N11 130°; N12-C13-C14-N15 179°	0.00
2	C1-C2-C3-F4 171°; C1-C2-C7-C8 -74°; C2-C7-S9-H25 174°; C2-C7-N10-N11 145°; N12-C13-C14-N15 -180°	3.94
3	C1-C2-C3-F4 48°; C1-C2-C7-C8 -75°; C2-C7-S9-H25 173°; C2-C7-N10-N11 -32°; N12-C13-C14-N15 -179°	5.20
4	C1-C2-C3-F4 173°; C1-C2-C7-C8 -69°; C2-C7-S9-H25 -90°; C2-C7-N10-N11 132°; N12-C13-C14-N15 -178°	7.48
5	C1-C2-C3-F4 -68°; C1-C2-C7-C8 -70°; C2-C7-S9-H25 -88°; C2-C7-N10-N11 -50°; N12-C13-C14-N15 178°	9.51

C[C@@H](C(F)(F)F)[C@@](C)(S)n1nnc(/C=N\O)n1

conformer	shape	relative energy (kJ/mol)
1	C1-C2-C3-F4 173°; C1-C2-C7-C8 -69°; C2-C7-S9-H25 56°; C2-C7-N10-N11 129°; N12-C13-C14-N15 -1°; hydrogen bond O16-H···N12 1.84 Å	0.00
2	C1-C2-C3-F4 -67°; C1-C2-C7-C8 -68°; C2-C7-S9-H25 60°; C2-C7-N10-N11 130°; N12-C13-C14-N15 -180°	0.75
3	C1-C2-C3-F4 50°; C1-C2-C7-C8 -73°; C2-C7-S9-H25 175°; C2-C7-N10-N11 144°; N12-C13-C14-N15 0°; hydrogen bond O16-H···N12 1.85 Å	3.33
4	C1-C2-C3-F4 49°; C1-C2-C7-C8 -74°; C2-C7-S9-H25 174°; C2-C7-N10-N11 146°; N12-C13-C14-N15 -179°	4.87
5	C1-C2-C3-F4 52°; C1-C2-C7-C8 -68°; C2-C7-S9-H25 56°; C2-C7-N10-N11 131°; N12-C13-C14-N15 -180°; hydrogen bond O16-H···N17 1.87 Å	5.85